**Conformers (calculated, isolated molecules, atoms numbered as in the SMILES, hydrogens last, machine-learned potential, ±0.004 eV)**

C=C[C@H](CF)C[C@H](C=C)[S@@](C)=O:

conformer: shape | energy above the lowest (eV)
1: C1-C2-C3-C4 -122°; C2-C3-C4-F5 -71°; C2-C3-C6-C7 170°; C3-C6-C7-C8 -175°; C6-C7-C8-C9 119° | 0.000
2: C1-C2-C3-C4 12°; C2-C3-C4-F5 -75°; C2-C3-C6-C7 175°; C3-C6-C7-C8 -174°; C6-C7-C8-C9 119° | 0.036
3: C1-C2-C3-C4 8°; C2-C3-C4-F5 177°; C2-C3-C6-C7 -153°; C3-C6-C7-C8 -158°; C6-C7-C8-C9 127° | 0.063
4: C1-C2-C3-C4 7°; C2-C3-C4-F5 174°; C2-C3-C6-C7 -73°; C3-C6-C7-C8 -77°; C6-C7-C8-C9 -4° | 0.066
5: C1-C2-C3-C4 -120°; C2-C3-C4-F5 -177°; C2-C3-C6-C7 78°; C3-C6-C7-C8 -65°; C6-C7-C8-C9 132° | 0.073

C=C[C@H](CF)C[C@@H](C=C)[S@](C)=O:

1: C1-C2-C3-C4 -123°; C2-C3-C4-F5 -63°; C2-C3-C6-C7 -65°; C3-C6-C7-C8 157°; C6-C7-C8-C9 -127° | 0.000
2: C1-C2-C3-C4 -116°; C2-C3-C4-F5 170°; C2-C3-C6-C7 -174°; C3-C6-C7-C8 66°; C6-C7-C8-C9 -121° | 0.022
3: C1-C2-C3-C4 -123°; C2-C3-C4-F5 -64°; C2-C3-C6-C7 -66°; C3-C6-C7-C8 158°; C6-C7-C8-C9 30° | 0.033
4: C1-C2-C3-C4 -124°; C2-C3-C4-F5 60°; C2-C3-C6-C7 -65°; C3-C6-C7-C8 157°; C6-C7-C8-C9 -126° | 0.054
5: C1-C2-C3-C4 3°; C2-C3-C4-F5 180°; C2-C3-C6-C7 60°; C3-C6-C7-C8 78°; C6-C7-C8-C9 -136° | 0.065

O=S(=O)(c1c(/C=N/O)n[nH]c1B(O)O)C(F)(F)c1nccnn1:

1: O1-S2-C4-C5 156°; C4-C5-C6-N7 32°; C6-N7-O8-H25 175°; N10-C11-B12-O13 7°; C11-B12-O13-H27 -179°; hydrogen bond O14-H···O1 1.79 Å | 0.000
2: O1-S2-C4-C5 161°; C4-C5-C6-N7 -178°; C6-N7-O8-H25 -180°; N10-C11-B12-O13 3°; C11-B12-O13-H27 -179°; hydrogen bond O14-H···O1 1.79 Å | 0.071
3: O1-S2-C4-C5 -28°; C4-C5-C6-N7 178°; C6-N7-O8-H25 180°; N10-C11-B12-O13 177°; C11-B12-O13-H27 -2°; hydrogen bond O13-H···O3 1.81 Å | 0.112
4: O1-S2-C4-C5 -27°; C4-C5-C6-N7 -177°; C6-N7-O8-H25 180°; N10-C11-B12-O13 -4°; C11-B12-O13-H27 178°; hydrogen bond O14-H···O3 1.79 Å | 0.116

Sc1ccc(S)o1:

1: H8-S1-C2-C3 -110°; C4-C5-S6-H11 111° | 0.000
2: H8-S1-C2-C3 -3°; C4-C5-S6-H11 180° | 0.164
3: H8-S1-C2-C3 -1°; C4-C5-S6-H11 -1° | 0.174